Conformers (calculated, isolated molecules, atoms numbered as in the SMILES, hydrogens last, ±0.004 eV)

C=CNC[C@@H]1O[C@@](C)(NN)CN1B(O)O

conformer,shape,energy above the lowest (eV)
1,C1-C2-N3-C4 8°; C2-N3-C4-C5 90°; N3-C4-C5-O6 57°; O6-C7-N9-N10 60°; C7-N9-N10-H27 161°,0.000
2,C1-C2-N3-C4 19°; C2-N3-C4-C5 -103°; N3-C4-C5-O6 67°; O6-C7-N9-N10 51°; C7-N9-N10-H27 -79°,0.095
3,C1-C2-N3-C4 -151°; C2-N3-C4-C5 71°; N3-C4-C5-O6 -159°; O6-C7-N9-N10 52°; C7-N9-N10-H27 160°; hydrogen bond N3-H···O15 2.13 Å,0.118
4,C1-C2-N3-C4 -154°; C2-N3-C4-C5 73°; N3-C4-C5-O6 -64°; O6-C7-N9-N10 -57°; C7-N9-N10-H27 33°,0.137
5,C1-C2-N3-C4 -155°; C2-N3-C4-C5 83°; N3-C4-C5-O6 53°; O6-C7-N9-N10 68°; C7-N9-N10-H27 -138°,0.297

OB(O)C/C=C/c1ccccc1

conformer,shape,energy above the lowest (eV)
1,H13-O1-B2-O3 -180°; O1-B2-O3-H14 -1°; O1-B2-C4-C5 -22°; B2-C4-C5-C6 95°; C5-C6-C7-C8 4°,0.000
2,H13-O1-B2-O3 -180°; O1-B2-O3-H14 180°; O1-B2-C4-C5 -21°; B2-C4-C5-C6 94°; C5-C6-C7-C8 167°,0.096
3,H13-O1-B2-O3 1°; O1-B2-O3-H14 0°; O1-B2-C4-C5 -149°; B2-C4-C5-C6 123°; C5-C6-C7-C8 14°,0.183
4,H13-O1-B2-O3 1°; O1-B2-O3-H14 1°; O1-B2-C4-C5 -145°; B2-C4-C5-C6 119°; C5-C6-C7-C8 1°,0.184
5,H13-O1-B2-O3 1°; O1-B2-O3-H14 -1°; O1-B2-C4-C5 63°; B2-C4-C5-C6 111°; C5-C6-C7-C8 174°,0.191

OB(O)C/C=C\c1ccccc1

conformer,shape,energy above the lowest (eV)
1,H13-O1-B2-O3 179°; O1-B2-O3-H14 0°; O1-B2-C4-C5 19°; B2-C4-C5-C6 -97°; C5-C6-C7-C8 37°,0.000
2,H13-O1-B2-O3 1°; O1-B2-O3-H14 -175°; O1-B2-C4-C5 168°; B2-C4-C5-C6 -55°; C5-C6-C7-C8 -26°,0.025
3,H13-O1-B2-O3 0°; O1-B2-O3-H14 -180°; O1-B2-C4-C5 125°; B2-C4-C5-C6 82°; C5-C6-C7-C8 -125°,0.047
4,H13-O1-B2-O3 -180°; O1-B2-O3-H14 180°; O1-B2-C4-C5 169°; B2-C4-C5-C6 97°; C5-C6-C7-C8 141°,0.087
5,H13-O1-B2-O3 2°; O1-B2-O3-H14 -1°; O1-B2-C4-C5 75°; B2-C4-C5-C6 107°; C5-C6-C7-C8 -38°,0.175

Cc1ccc(/C=C/C=C\B(O)O)cc1

conformer,shape,energy above the lowest (eV)
1,C4-C5-C6-C7 -3°; C6-C7-C8-C9 -180°; C8-C9-B10-O11 -1°; C9-B10-O11-H24 -180°; C9-B10-O12-H25 0°,0.000
2,C4-C5-C6-C7 -3°; C6-C7-C8-C9 -178°; C8-C9-B10-O11 -136°; C9-B10-O11-H24 4°; C9-B10-O12-H25 5°,0.126
3,C4-C5-C6-C7 -1°; C6-C7-C8-C9 -178°; C8-C9-B10-O11 -137°; C9-B10-O11-H24 4°; C9-B10-O12-H25 5°,0.127
4,C4-C5-C6-C7 -2°; C6-C7-C8-C9 179°; C8-C9-B10-O11 -177°; C9-B10-O11-H24 -180°; C9-B10-O12-H25 -180°,0.127
5,C4-C5-C6-C7 9°; C6-C7-C8-C9 40°; C8-C9-B10-O11 -173°; C9-B10-O11-H24 -179°; C9-B10-O12-H25 176°,0.389